Conformers of CNCC(C)(C)[C@@H]1C[C@@H](/N=C\c2ccc[nH]2)CN1, computed (isolated molecules, atoms numbered as in the SMILES, hydrogens last, ±0.1 kcal/mol)

conformer: shape | relative energy (kcal/mol)
1: C1-N2-C3-C4 178°; N2-C3-C4-C5 -179°; C3-C4-C7-C8 54°; C8-C9-N10-C11 -165°; N10-C11-C12-C13 172°; hydrogen bond N18-H···N2 2.15 Å | 0.00
2: C1-N2-C3-C4 -177°; N2-C3-C4-C5 -56°; C3-C4-C7-C8 56°; C8-C9-N10-C11 -155°; N10-C11-C12-C13 170°; hydrogen bond N2-H···N18 2.18 Å | 0.30
3: C1-N2-C3-C4 173°; N2-C3-C4-C5 52°; C3-C4-C7-C8 53°; C8-C9-N10-C11 -91°; N10-C11-C12-C13 8° | 0.84
4: C1-N2-C3-C4 176°; N2-C3-C4-C5 58°; C3-C4-C7-C8 -66°; C8-C9-N10-C11 -86°; N10-C11-C12-C13 -170° | 1.20
5: C1-N2-C3-C4 -176°; N2-C3-C4-C5 66°; C3-C4-C7-C8 -52°; C8-C9-N10-C11 -160°; N10-C11-C12-C13 -13° | 1.67